## Computed conformers (gas phase, atoms numbered as in the SMILES, hydrogens last, machine-learned potential, ±0.1 kcal/mol)

### NN[C@H]1C[C@@H]2OCC[C@@H]2S1

conformer: shape, energy above the lowest (kcal/mol)
1: H11-N1-N2-C3 88°; N1-N2-C3-C4 -67°, 0.00
2: H11-N1-N2-C3 -80°; N1-N2-C3-C4 -61°, 1.10
3: H11-N1-N2-C3 36°; N1-N2-C3-C4 -172°, 1.98
4: H11-N1-N2-C3 86°; N1-N2-C3-C4 65°, 3.28
5: H11-N1-N2-C3 -88°; N1-N2-C3-C4 66°, 3.44

### C=CO[C@H](/C=C/C(F)(F)F)C(=C)C

1: C1-C2-O3-C4 -1°; C2-O3-C4-C5 -167°; O3-C4-C5-C6 -4°; C5-C6-C7-F8 -120°; O3-C4-C11-C12 -143°, 0.00
2: C1-C2-O3-C4 7°; C2-O3-C4-C5 -82°; O3-C4-C5-C6 -7°; C5-C6-C7-F8 -121°; O3-C4-C11-C12 -129°, 0.78
3: C1-C2-O3-C4 -167°; C2-O3-C4-C5 -172°; O3-C4-C5-C6 -3°; C5-C6-C7-F8 -122°; O3-C4-C11-C12 -131°, 0.90
4: C1-C2-O3-C4 1°; C2-O3-C4-C5 -74°; O3-C4-C5-C6 146°; C5-C6-C7-F8 -1°; O3-C4-C11-C12 -123°, 1.91
5: C1-C2-O3-C4 -5°; C2-O3-C4-C5 -157°; O3-C4-C5-C6 -116°; C5-C6-C7-F8 -121°; O3-C4-C11-C12 21°, 2.09